# Reaction thermochemistry (computed, isolated molecules, 298.15 K, from a machine-learned potential, ±0.7 kcal/mol)

reaction: ΔH (kcal/mol)
- CSCNC(=O)NCC(C)(C)C + C -> CC(C)(C)C + CNC(=O)NCSC: 4.9
- CSCNC(=O)NCC(C)C + ClCl -> CSCNC(=O)NC(Cl)C(C)C + Cl: -31.9
- CSCNC(=O)NCC(F)(F)F + ClCl -> O=C(NCSCCl)NCC(F)(F)F + Cl: -27.0
- CSCNC(=O)NCC1CC1 + ClCl -> CSC(Cl)NC(=O)NCC1CC1 + Cl: -28.9